## Bond dissociation enthalpy by substituent (calculated, gas phase, 298.15 K, ±0.5 kcal/mol)

{"substituent": "cyanomethyl", "molecule": "N#CCC(CC=O)CCCO", "product": "N#CC[CH]CCCO + [CH2]C=O", "bond_dissociation_enthalpy_kcal_per_mol": 83.4}
{"substituent": "trimethylsilyl", "molecule": "C[Si](C)(C)C(CC=O)CCCO", "product": "C[Si](C)(C)[CH]CCCO + [CH2]C=O", "bond_dissociation_enthalpy_kcal_per_mol": 79.0}
{"substituent": "fluoromethyl", "molecule": "O=CCC(CF)CCCO", "product": "[CH2]C=O + OCCC[CH]CF", "bond_dissociation_enthalpy_kcal_per_mol": 84.3}
{"substituent": "methoxymethyl", "molecule": "COCC(CC=O)CCCO", "product": "COC[CH]CCCO + [CH2]C=O", "bond_dissociation_enthalpy_kcal_per_mol": 79.3}
{"substituent": "methoxy", "molecule": "COC(CC=O)CCCO", "product": "CO[CH]CCCO + [CH2]C=O", "bond_dissociation_enthalpy_kcal_per_mol": 77.4}
{"substituent": "H", "molecule": "O=CCCCCCO", "product": "[CH2]C=O + [CH2]CCCO", "bond_dissociation_enthalpy_kcal_per_mol": 82.9}

{"substituent": "propargyl", "molecule": "C#CCCOP(C)(=O)OC", "product": "C#CC[CH]OP(C)(=O)OC + [H]", "bond_dissociation_enthalpy_kcal_per_mol": 98.7}
{"substituent": "ethyl", "molecule": "CCCOP(C)(=O)OC", "product": "CC[CH]OP(C)(=O)OC + [H]", "bond_dissociation_enthalpy_kcal_per_mol": 97.5}
{"substituent": "4-aminophenyl", "molecule": "COP(C)(=O)OCc1ccc(N)cc1", "product": "COP(C)(=O)O[CH]c1ccc(N)cc1 + [H]", "bond_dissociation_enthalpy_kcal_per_mol": 87.4}
{"substituent": "dihydroxyboryl", "molecule": "COP(C)(=O)OCB(O)O", "product": "COP(C)(=O)O[CH]B(O)O + [H]", "bond_dissociation_enthalpy_kcal_per_mol": 92.1}
{"substituent": "carboxy", "molecule": "COP(C)(=O)OCC(=O)O", "product": "COP(C)(=O)O[CH]C(=O)O + [H]", "bond_dissociation_enthalpy_kcal_per_mol": 94.3}
{"substituent": "carboxymethyl", "molecule": "COP(C)(=O)OCCC(=O)O", "product": "COP(C)(=O)O[CH]CC(=O)O + [H]", "bond_dissociation_enthalpy_kcal_per_mol": 97.7}
{"substituent": "cyanomethyl", "molecule": "COP(C)(=O)OCCC#N", "product": "COP(C)(=O)O[CH]CC#N + [H]", "bond_dissociation_enthalpy_kcal_per_mol": 98.7}
{"substituent": "2-furyl", "molecule": "COP(C)(=O)OCc1ccco1", "product": "COP(C)(=O)O[CH]c1ccco1 + [H]", "bond_dissociation_enthalpy_kcal_per_mol": 86.7}
{"substituent": "benzyl", "molecule": "COP(C)(=O)OCCc1ccccc1", "product": "COP(C)(=O)O[CH]Cc1ccccc1 + [H]", "bond_dissociation_enthalpy_kcal_per_mol": 98.0}
{"substituent": "dimethylphosphino", "molecule": "COP(C)(=O)OCP(C)C", "product": "COP(C)(=O)O[CH]P(C)C + [H]", "bond_dissociation_enthalpy_kcal_per_mol": 94.7}
{"substituent": "cyclobutyl", "molecule": "COP(C)(=O)OCC1CCC1", "product": "COP(C)(=O)O[CH]C1CCC1 + [H]", "bond_dissociation_enthalpy_kcal_per_mol": 97.1}
{"substituent": "4-methoxyphenyl", "molecule": "COc1ccc(COP(C)(=O)OC)cc1", "product": "COc1ccc([CH]OP(C)(=O)OC)cc1 + [H]", "bond_dissociation_enthalpy_kcal_per_mol": 87.4}
{"substituent": "dimethylamino", "molecule": "COP(C)(=O)OCN(C)C", "product": "COP(C)(=O)O[CH]N(C)C + [H]", "bond_dissociation_enthalpy_kcal_per_mol": 96.0}
{"substituent": "4-fluorophenyl", "molecule": "COP(C)(=O)OCc1ccc(F)cc1", "product": "COP(C)(=O)O[CH]c1ccc(F)cc1 + [H]", "bond_dissociation_enthalpy_kcal_per_mol": 87.3}
{"substituent": "trifluoromethyl", "molecule": "COP(C)(=O)OCC(F)(F)F", "product": "COP(C)(=O)O[CH]C(F)(F)F + [H]", "bond_dissociation_enthalpy_kcal_per_mol": 99.4}
{"substituent": "4-pyridyl", "molecule": "COP(C)(=O)OCc1ccncc1", "product": "COP(C)(=O)O[CH]c1ccncc1 + [H]", "bond_dissociation_enthalpy_kcal_per_mol": 86.2}
{"substituent": "methoxy", "molecule": "COCOP(C)(=O)OC", "product": "CO[CH]OP(C)(=O)OC + [H]", "bond_dissociation_enthalpy_kcal_per_mol": 99.0}
{"substituent": "bromo", "molecule": "COP(C)(=O)OCBr", "product": "COP(C)(=O)O[CH]Br + [H]", "bond_dissociation_enthalpy_kcal_per_mol": 99.5}
{"substituent": "hydroxymethyl", "molecule": "COP(C)(=O)OCCO", "product": "COP(C)(=O)O[CH]CO + [H]", "bond_dissociation_enthalpy_kcal_per_mol": 99.3}
{"substituent": "acetoxy", "molecule": "COP(C)(=O)OCOC(C)=O", "product": "COP(C)(=O)O[CH]OC(C)=O + [H]", "bond_dissociation_enthalpy_kcal_per_mol": 101.0}
{"substituent": "difluoromethyl", "molecule": "COP(C)(=O)OCC(F)F", "product": "COP(C)(=O)O[CH]C(F)F + [H]", "bond_dissociation_enthalpy_kcal_per_mol": 98.9}
{"substituent": "vinyl", "molecule": "C=CCOP(C)(=O)OC", "product": "C=C[CH]OP(C)(=O)OC + [H]", "bond_dissociation_enthalpy_kcal_per_mol": 82.2}
{"substituent": "methylsulfonyl", "molecule": "COP(C)(=O)OCS(C)(=O)=O", "product": "COP(C)(=O)O[CH]S(C)(=O)=O + [H]", "bond_dissociation_enthalpy_kcal_per_mol": 98.3}
{"substituent": "4-methylphenyl", "molecule": "COP(C)(=O)OCc1ccc(C)cc1", "product": "COP(C)(=O)O[CH]c1ccc(C)cc1 + [H]", "bond_dissociation_enthalpy_kcal_per_mol": 87.1}
{"substituent": "formyl", "molecule": "COP(C)(=O)OCC=O", "product": "COP(C)(=O)O[CH]C=O + [H]", "bond_dissociation_enthalpy_kcal_per_mol": 89.0}
{"substituent": "isopropyl", "molecule": "COP(C)(=O)OCC(C)C", "product": "COP(C)(=O)O[CH]C(C)C + [H]", "bond_dissociation_enthalpy_kcal_per_mol": 98.2}
{"substituent": "cyclopropyl", "molecule": "COP(C)(=O)OCC1CC1", "product": "COP(C)(=O)O[CH]C1CC1 + [H]", "bond_dissociation_enthalpy_kcal_per_mol": 97.0}
{"substituent": "2-oxopropyl", "molecule": "COP(C)(=O)OCCC(C)=O", "product": "COP(C)(=O)O[CH]CC(C)=O + [H]", "bond_dissociation_enthalpy_kcal_per_mol": 98.0}
{"substituent": "carbamoyl", "molecule": "COP(C)(=O)OCC(N)=O", "product": "COP(C)(=O)O[CH]C(N)=O + [H]", "bond_dissociation_enthalpy_kcal_per_mol": 93.7}
{"substituent": "H", "molecule": "COP(C)(=O)OC", "product": "[CH2]OP(C)(=O)OC + [H]", "bond_dissociation_enthalpy_kcal_per_mol": 98.5}
{"substituent": "fluoro", "molecule": "COP(C)(=O)OCF", "product": "COP(C)(=O)O[CH]F + [H]", "bond_dissociation_enthalpy_kcal_per_mol": 101.6}
{"substituent": "2-thienyl", "molecule": "COP(C)(=O)OCc1cccs1", "product": "COP(C)(=O)O[CH]c1cccs1 + [H]", "bond_dissociation_enthalpy_kcal_per_mol": 86.3}
{"substituent": "methylthio", "molecule": "COP(C)(=O)OCSC", "product": "COP(C)(=O)O[CH]SC + [H]", "bond_dissociation_enthalpy_kcal_per_mol": 95.0}
{"substituent": "nitro", "molecule": "COP(C)(=O)OC[N+](=O)[O-]", "product": "COP(C)(=O)O[CH][N+](=O)[O-] + [H]", "bond_dissociation_enthalpy_kcal_per_mol": 97.4}
{"substituent": "hydroxy", "molecule": "COP(C)(=O)OCO", "product": "COP(C)(=O)O[CH]O + [H]", "bond_dissociation_enthalpy_kcal_per_mol": 96.7}
{"substituent": "chloro", "molecule": "COP(C)(=O)OCCl", "product": "COP(C)(=O)O[CH]Cl + [H]", "bond_dissociation_enthalpy_kcal_per_mol": 98.6}
{"substituent": "propynyl", "molecule": "CC#CCOP(C)(=O)OC", "product": "CC#C[CH]OP(C)(=O)OC + [H]", "bond_dissociation_enthalpy_kcal_per_mol": 87.4}
{"substituent": "methoxymethyl", "molecule": "COCCOP(C)(=O)OC", "product": "COC[CH]OP(C)(=O)OC + [H]", "bond_dissociation_enthalpy_kcal_per_mol": 99.6}
{"substituent": "silyl", "molecule": "COP(C)(=O)OC[SiH3]", "product": "COP(C)(=O)O[CH][SiH3] + [H]", "bond_dissociation_enthalpy_kcal_per_mol": 92.6}
{"substituent": "2-hydroxyethyl", "molecule": "COP(C)(=O)OCCCO", "product": "COP(C)(=O)O[CH]CCO + [H]", "bond_dissociation_enthalpy_kcal_per_mol": 99.4}

{"substituent": "methylthio", "molecule": "CSc1ccc(C(C)=O)cc1", "product": "CSc1[c]cc(C(C)=O)cc1 + [H]", "bond_dissociation_enthalpy_kcal_per_mol": 112.4}
{"substituent": "methyl", "molecule": "CC(=O)c1ccc(C)cc1", "product": "CC(=O)c1c[c]c(C)cc1 + [H]", "bond_dissociation_enthalpy_kcal_per_mol": 112.6}
{"substituent": "acetamido", "molecule": "CC(=O)Nc1ccc(C(C)=O)cc1", "product": "CC(=O)Nc1[c]cc(C(C)=O)cc1 + [H]", "bond_dissociation_enthalpy_kcal_per_mol": 112.8}
{"substituent": "H", "molecule": "acetophenone (CC(=O)c1ccccc1)", "product": "CC(=O)c1c[c]ccc1 + [H]", "bond_dissociation_enthalpy_kcal_per_mol": 112.7}
{"substituent": "diazomethyl", "molecule": "CC(=O)c1ccc(C=[N+]=[N-])cc1", "product": "CC(=O)c1c[c]c(C=[N+]=[N-])cc1 + [H]", "bond_dissociation_enthalpy_kcal_per_mol": 113.1}
{"substituent": "4-methoxyphenyl", "molecule": "COc1ccc(-c2ccc(C(C)=O)cc2)cc1", "product": "COc1ccc(-c2[c]cc(C(C)=O)cc2)cc1 + [H]", "bond_dissociation_enthalpy_kcal_per_mol": 112.3}
{"substituent": "hydroxy", "molecule": "CC(=O)c1ccc(O)cc1", "product": "CC(=O)c1c[c]c(O)cc1 + [H]", "bond_dissociation_enthalpy_kcal_per_mol": 113.2}
{"substituent": "ethyl", "molecule": "CCc1ccc(C(C)=O)cc1", "product": "CCc1[c]cc(C(C)=O)cc1 + [H]", "bond_dissociation_enthalpy_kcal_per_mol": 112.6}
{"substituent": "ethynyl", "molecule": "C#Cc1ccc(C(C)=O)cc1", "product": "C#Cc1[c]cc(C(C)=O)cc1 + [H]", "bond_dissociation_enthalpy_kcal_per_mol": 114.0}
{"substituent": "nitrosooxy", "molecule": "CC(=O)c1ccc(ON=O)cc1", "product": "CC(=O)c1c[c]c(ON=O)cc1 + [H]", "bond_dissociation_enthalpy_kcal_per_mol": 113.8}
{"substituent": "dimethylphosphino", "molecule": "CC(=O)c1ccc(P(C)C)cc1", "product": "CC(=O)c1c[c]c(P(C)C)cc1 + [H]", "bond_dissociation_enthalpy_kcal_per_mol": 111.5}
{"substituent": "cyano", "molecule": "CC(=O)c1ccc(C#N)cc1", "product": "CC(=O)c1c[c]c(C#N)cc1 + [H]", "bond_dissociation_enthalpy_kcal_per_mol": 114.5}
{"substituent": "trifluoromethyl", "molecule": "CC(=O)c1ccc(C(F)(F)F)cc1", "product": "CC(=O)c1c[c]c(C(F)(F)F)cc1 + [H]", "bond_dissociation_enthalpy_kcal_per_mol": 114.2}
{"substituent": "vinyl", "molecule": "C=Cc1ccc(C(C)=O)cc1", "product": "C=Cc1[c]cc(C(C)=O)cc1 + [H]", "bond_dissociation_enthalpy_kcal_per_mol": 112.1}
{"substituent": "benzyl", "molecule": "CC(=O)c1ccc(Cc2ccccc2)cc1", "product": "CC(=O)c1c[c]c(Cc2ccccc2)cc1 + [H]", "bond_dissociation_enthalpy_kcal_per_mol": 112.6}
{"substituent": "acetoxy", "molecule": "CC(=O)Oc1ccc(C(C)=O)cc1", "product": "CC(=O)Oc1[c]cc(C(C)=O)cc1 + [H]", "bond_dissociation_enthalpy_kcal_per_mol": 114.7}
{"substituent": "mercapto", "molecule": "CC(=O)c1ccc(S)cc1", "product": "CC(=O)c1c[c]c(S)cc1 + [H]", "bond_dissociation_enthalpy_kcal_per_mol": 112.8}
{"substituent": "chloro", "molecule": "CC(=O)c1ccc(Cl)cc1", "product": "CC(=O)c1c[c]c(Cl)cc1 + [H]", "bond_dissociation_enthalpy_kcal_per_mol": 114.5}
{"substituent": "amino", "molecule": "CC(=O)c1ccc(N)cc1", "product": "CC(=O)c1c[c]c(N)cc1 + [H]", "bond_dissociation_enthalpy_kcal_per_mol": 113.2}
{"substituent": "4-fluorophenyl", "molecule": "CC(=O)c1ccc(-c2ccc(F)cc2)cc1", "product": "CC(=O)c1c[c]c(-c2ccc(F)cc2)cc1 + [H]", "bond_dissociation_enthalpy_kcal_per_mol": 112.4}
{"substituent": "phenyl", "molecule": "CC(=O)c1ccc(-c2ccccc2)cc1", "product": "CC(=O)c1c[c]c(-c2ccccc2)cc1 + [H]", "bond_dissociation_enthalpy_kcal_per_mol": 112.5}
{"substituent": "hydroxymethyl", "molecule": "CC(=O)c1ccc(CO)cc1", "product": "CC(=O)c1c[c]c(CO)cc1 + [H]", "bond_dissociation_enthalpy_kcal_per_mol": 112.8}
{"substituent": "dimethylamino", "molecule": "CC(=O)c1ccc(N(C)C)cc1", "product": "CC(=O)c1c[c]c(N(C)C)cc1 + [H]", "bond_dissociation_enthalpy_kcal_per_mol": 111.2}
{"substituent": "methylsulfonyloxy", "molecule": "CC(=O)c1ccc(OS(C)(=O)=O)cc1", "product": "CC(=O)c1c[c]c(OS(C)(=O)=O)cc1 + [H]", "bond_dissociation_enthalpy_kcal_per_mol": 114.6}
{"substituent": "isopropyl", "molecule": "CC(=O)c1ccc(C(C)C)cc1", "product": "CC(=O)c1c[c]c(C(C)C)cc1 + [H]", "bond_dissociation_enthalpy_kcal_per_mol": 112.2}
{"substituent": "bromo", "molecule": "CC(=O)c1ccc(Br)cc1", "product": "CC(=O)c1c[c]c(Br)cc1 + [H]", "bond_dissociation_enthalpy_kcal_per_mol": 114.1}
{"substituent": "fluoro", "molecule": "CC(=O)c1ccc(F)cc1", "product": "CC(=O)c1c[c]c(F)cc1 + [H]", "bond_dissociation_enthalpy_kcal_per_mol": 115.2}
{"substituent": "methylsulfonyl", "molecule": "CC(=O)c1ccc(S(C)(=O)=O)cc1", "product": "CC(=O)c1c[c]c(S(C)(=O)=O)cc1 + [H]", "bond_dissociation_enthalpy_kcal_per_mol": 114.3}
{"substituent": "carbamoyl", "molecule": "CC(=O)c1ccc(C(N)=O)cc1", "product": "CC(=O)c1c[c]c(C(N)=O)cc1 + [H]", "bond_dissociation_enthalpy_kcal_per_mol": 110.8}
{"substituent": "cyclopropyl", "molecule": "CC(=O)c1ccc(C2CC2)cc1", "product": "CC(=O)c1c[c]c(C2CC2)cc1 + [H]", "bond_dissociation_enthalpy_kcal_per_mol": 112.0}
{"substituent": "methoxycarbonyl", "molecule": "COC(=O)c1ccc(C(C)=O)cc1", "product": "COC(=O)c1[c]cc(C(C)=O)cc1 + [H]", "bond_dissociation_enthalpy_kcal_per_mol": 114.0}
{"substituent": "formyl", "molecule": "CC(=O)c1ccc(C=O)cc1", "product": "CC(=O)c1c[c]c(C=O)cc1 + [H]", "bond_dissociation_enthalpy_kcal_per_mol": 113.3}
{"substituent": "aminomethyl", "molecule": "CC(=O)c1ccc(CN)cc1", "product": "CC(=O)c1c[c]c(CN)cc1 + [H]", "bond_dissociation_enthalpy_kcal_per_mol": 112.5}
{"substituent": "carboxy", "molecule": "CC(=O)c1ccc(C(=O)O)cc1", "product": "CC(=O)c1c[c]c(C(=O)O)cc1 + [H]", "bond_dissociation_enthalpy_kcal_per_mol": 113.9}
{"substituent": "nitro", "molecule": "CC(=O)c1ccc([N+](=O)[O-])cc1", "product": "CC(=O)c1c[c]c([N+](=O)[O-])cc1 + [H]", "bond_dissociation_enthalpy_kcal_per_mol": 115.5}
{"substituent": "acetyl", "molecule": "CC(=O)c1ccc(C(C)=O)cc1", "product": "CC(=O)c1[c]cc(C(C)=O)cc1 + [H]", "bond_dissociation_enthalpy_kcal_per_mol": 111.8}
{"substituent": "peroxycarboxy", "molecule": "CC(=O)c1ccc(C(=O)OO)cc1", "product": "CC(=O)c1c[c]c(C(=O)OO)cc1 + [H]", "bond_dissociation_enthalpy_kcal_per_mol": 114.0}
{"substituent": "tert-butyl", "molecule": "CC(=O)c1ccc(C(C)(C)C)cc1", "product": "CC(=O)c1c[c]c(C(C)(C)C)cc1 + [H]", "bond_dissociation_enthalpy_kcal_per_mol": 111.3}
{"substituent": "methoxy", "molecule": "COc1ccc(C(C)=O)cc1", "product": "COc1[c]cc(C(C)=O)cc1 + [H]", "bond_dissociation_enthalpy_kcal_per_mol": 112.4}